Computed enthalpies of isomers (gas phase, 298.15 K)

**C7H12O4 (±2 kJ/mol)**

| isomer | enthalpy above the lowest of these (kJ/mol) |
| --- | --- |
| COC(=O)[C@H](CO)C[C@@H]1CO1 | 142 |
| C=C(C)COC(=O)OCOC | 104 |
| COC(=O)[C@H](CO)CC(C)=O | 18 |
| CCOC(=O)OCCC(C)=O | 0 |

**C8H11NO2 (±2 kJ/mol)**

| isomer | enthalpy above the lowest of these (kJ/mol) |
| --- | --- |
| C=CC[C@H]1C[C@@H]1/C=C/[N+](=O)[O-] | 366 |
| C#CCCNC(=O)CC(C)=O | 44 |
| C#CC1CCN(C(=O)O)CC1 | 0 |

**C12H15N5OS (±1.2 kJ/mol)**

| isomer | enthalpy above the lowest of these (kJ/mol) |
| --- | --- |
| C#Cn1nc(O[C@H]2CCSC[C@H]2N(C)C)nc1C#N | 4 |
| C#Cn1nc(O[C@H]2CCSC[C@@H]2N(C)C)nc1C#N | 0 |

**C16H18N6 (±1.3 kJ/mol)**

| isomer | enthalpy above the lowest of these (kJ/mol) |
| --- | --- |
| C(=N/[C@H]1NCCc2ccc3c(c21)CCCN3)/c1cncnn1 | 17 |
| C(=N\[C@H]1NCCc2ccc3c(c21)CCCN3)/c1cncnn1 | 0 |

**C7H9F3O2 (±2 kJ/mol)**

| isomer | enthalpy above the lowest of these (kJ/mol) |
| --- | --- |
| C=CCCC(=O)COC(F)(F)F | 97 |
| O=C(CC1CC1)OCC(F)(F)F | 77 |
| O=C(CC(F)(F)F)OCC1CC1 | 73 |
| C=C(C)CC(=O)OCC(F)(F)F | 40 |
| COC(=O)C/C=C/CC(F)(F)F | 34 |
| CC(=O)OC/C=C/CC(F)(F)F | 26 |
| O=C(O)[C@H](CC(F)(F)F)C1CC1 | 21 |
| C=C(C)C[C@H](C(=O)O)C(F)(F)F | 0 |

**C13H17NO2 (±1.1 kJ/mol)**

| isomer | enthalpy above the lowest of these (kJ/mol) |
| --- | --- |
| COc1ccc(/C=C\N(C)CC(C)=O)cc1 | 10 |
| COc1ccc(/C=C/N(C)CC(C)=O)cc1 | 0 |

**C6H10O4 (±0.8 kJ/mol)**

| isomer | enthalpy above the lowest of these (kJ/mol) |
| --- | --- |
| CC(=O)O[C@H]1O[C@H]1CCO | 7 |
| CC(=O)O[C@H]1O[C@@H]1CCO | 0 |

**C11H11F3O3S (±1.2 kJ/mol)**

| isomer | enthalpy above the lowest of these (kJ/mol) |
| --- | --- |
| CS(=O)(=O)/C=C\[C@H](O)c1ccc(C(F)(F)F)cc1 | 4 |
| CS(=O)(=O)/C=C/[C@H](O)c1ccc(C(F)(F)F)cc1 | 0 |